Calculated electron affinities of radicals (gas phase, 298.15 K, ±2 kJ/mol)

radical,anion,electron affinity (kJ/mol)
C=CC(OC(=O)C[NH])C1CO1,C=CC(OC(=O)C[NH-])C1CO1,126.4
C=CC(OC(=O)[CH]N)C1CO1,C=CC(OC(=O)[CH-]N)C1CO1,129.7
C=CC(OC(=O)[CH]N(C)C)Oc1ccccc1,C=CC(OC(=O)[CH-]N(C)C)Oc1ccccc1,149.3
C=CC(OC(=O)[CH]N(C)C)[N+](=O)[O-],C=CC(OC(=O)[CH-]N(C)C)[N+](=O)[O-],159.5
C=CC(OC(=O)[CH]F)C1CC1,C=CC(OC(=O)[CH-]F)C1CC1,172.9
C=CC(OC(=O)[CH]F)c1ccc(OC)cc1,C=CC(OC(=O)[CH-]F)c1ccc(OC)cc1,177.5
C=CC(OC(=O)[CH]F)c1ccncc1,C=CC(OC(=O)[CH-]F)c1ccncc1,197.6